# Electron affinities of radicals, calculated (gas phase, 298.15 K, machine-learned potential, ±0.02 eV)

{"radical": "CC(C)c1cccc([N]CC2CC2)c1", "anion": "CC(C)c1cccc([N-]CC2CC2)c1", "electron_affinity_ev": 1.741}
{"radical": "[CH2]C(=O)C1CCC1", "anion": "[CH2-]C(=O)C1CCC1", "electron_affinity_ev": 1.902}
{"radical": "CC(=O)[C]1CCC1", "anion": "CC(=O)[C-]1CCC1", "electron_affinity_ev": 1.473}
{"radical": "CC[Si](C)(C)CC(C)(CN)C1=NN=C[N]1", "anion": "CC[Si](C)(C)CC(C)(CN)c1nnc[n-]1", "electron_affinity_ev": 3.583}